Electron affinities of radicals (calculated, isolated molecules, 298.15 K, ±2 kJ/mol)

radical,anion,electron affinity (kJ/mol)
CS(=O)(=O)C(=C=O)C[CH]C#N,CS(=O)(=O)C(=C=O)C[CH-]C#N,219
[CH2]S(=O)(=O)C(=C=O)CC1CC1,[CH2-]S(=O)(=O)C(=C=O)CC1CC1,238
[CH2]S(=O)(=O)C(=C=O)Cc1ccc(Cl)cc1,[CH2-]S(=O)(=O)C(=C=O)Cc1ccc(Cl)cc1,254
[CH2]S(=O)(=O)C(=C=O)CCC#N,[CH2-]S(=O)(=O)C(=C=O)CCC#N,273